Conformers, calculated (isolated molecules, atoms numbered as in the SMILES, hydrogens last, ±0.1 kcal/mol)

COC(=O)c1cccnc1-c1cccs1

conformer	shape	ΔE (kcal/mol)
1	C1-O2-C3-O4 -5°; O2-C3-C5-C6 126°; N9-C10-C11-C12 150°	0.00
2	C1-O2-C3-O4 1°; O2-C3-C5-C6 39°; N9-C10-C11-C12 -160°	0.94
3	C1-O2-C3-O4 -1°; O2-C3-C5-C6 -41°; N9-C10-C11-C12 154°	0.94
4	C1-O2-C3-O4 -6°; O2-C3-C5-C6 132°; N9-C10-C11-C12 -34°	1.13
5	C1-O2-C3-O4 176°; O2-C3-C5-C6 110°; N9-C10-C11-C12 157°	5.06

CP(C)COCOCc1ccc(C(F)(F)F)cc1

conformer	shape	ΔE (kcal/mol)
1	C1-P2-C4-O5 -48°; P2-C4-O5-C6 -174°; C4-O5-C6-O7 68°; O5-C6-O7-C8 66°; C6-O7-C8-C9 178°	0.00
2	C1-P2-C4-O5 -49°; P2-C4-O5-C6 -171°; C4-O5-C6-O7 69°; O5-C6-O7-C8 67°; C6-O7-C8-C9 -176°	0.07
3	C1-P2-C4-O5 51°; P2-C4-O5-C6 -173°; C4-O5-C6-O7 66°; O5-C6-O7-C8 66°; C6-O7-C8-C9 -170°	0.09
4	C1-P2-C4-O5 77°; P2-C4-O5-C6 85°; C4-O5-C6-O7 69°; O5-C6-O7-C8 59°; C6-O7-C8-C9 -90°	0.92
5	C1-P2-C4-O5 -175°; P2-C4-O5-C6 -83°; C4-O5-C6-O7 -69°; O5-C6-O7-C8 -59°; C6-O7-C8-C9 94°	0.94